## Conformers (calculated, isolated molecules, atoms numbered as in the SMILES, hydrogens last, ±0.004 eV)

### C=C/C=N/CC

conformer	shape	relative energy (eV)
1	C1-C2-C3-N4 -180°; C3-N4-C5-C6 -120°	0.000
2	C1-C2-C3-N4 -1°; C3-N4-C5-C6 -119°	0.119

### C=C/C=N/CC=C

conformer	shape	relative energy (eV)
1	C1-C2-C3-N4 180°; C3-N4-C5-C6 -119°; N4-C5-C6-C7 128°	0.000
2	C1-C2-C3-N4 179°; C3-N4-C5-C6 118°; N4-C5-C6-C7 -4°	0.000
3	C1-C2-C3-N4 -180°; C3-N4-C5-C6 178°; N4-C5-C6-C7 0°	0.072
4	C1-C2-C3-N4 -5°; C3-N4-C5-C6 118°; N4-C5-C6-C7 -5°	0.115

### C=C/C=N\CC=C

conformer	shape	relative energy (eV)
1	C1-C2-C3-N4 177°; C3-N4-C5-C6 87°; N4-C5-C6-C7 -8°	0.000
2	C1-C2-C3-N4 -180°; C3-N4-C5-C6 -180°; N4-C5-C6-C7 -1°	0.015
3	C1-C2-C3-N4 -180°; C3-N4-C5-C6 -138°; N4-C5-C6-C7 127°	0.021
4	C1-C2-C3-N4 -180°; C3-N4-C5-C6 85°; N4-C5-C6-C7 120°	0.031
5	C1-C2-C3-N4 -45°; C3-N4-C5-C6 103°; N4-C5-C6-C7 -8°	0.120

### C=C/C=N/CO

conformer	shape	relative energy (eV)
1	C1-C2-C3-N4 179°; C3-N4-C5-O6 -129°; N4-C5-O6-H13 -48°	0.000
2	C1-C2-C3-N4 180°; C3-N4-C5-O6 0°; N4-C5-O6-H13 -179°	0.012
3	C1-C2-C3-N4 180°; C3-N4-C5-O6 -180°; N4-C5-O6-H13 0°	0.057
4	C1-C2-C3-N4 0°; C3-N4-C5-O6 -180°; N4-C5-O6-H13 -2°	0.183
5	C1-C2-C3-N4 -180°; C3-N4-C5-O6 179°; N4-C5-O6-H13 179°	0.187

### C=C/C=N/Cc1ccccc1

conformer	shape	relative energy (eV)
1	C1-C2-C3-N4 -180°; C3-N4-C5-C6 122°; N4-C5-C6-C7 -132°	0.000
2	C1-C2-C3-N4 -180°; C3-N4-C5-C6 124°; N4-C5-C6-C7 -148°	0.001
3	C1-C2-C3-N4 179°; C3-N4-C5-C6 179°; N4-C5-C6-C7 148°	0.077
4	C1-C2-C3-N4 -1°; C3-N4-C5-C6 122°; N4-C5-C6-C7 42°	0.119
5	C1-C2-C3-N4 1°; C3-N4-C5-C6 118°; N4-C5-C6-C7 -38°	0.122

### C=C/C=N\Cc1ccccc1

conformer	shape	relative energy (eV)
1	C1-C2-C3-N4 180°; C3-N4-C5-C6 -172°; N4-C5-C6-C7 -21°	0.000
2	C1-C2-C3-N4 178°; C3-N4-C5-C6 80°; N4-C5-C6-C7 36°	0.002
3	C1-C2-C3-N4 -45°; C3-N4-C5-C6 103°; N4-C5-C6-C7 -148°	0.110
4	C1-C2-C3-N4 40°; C3-N4-C5-C6 148°; N4-C5-C6-C7 33°	0.130